**Vibrations (computed, gas phase, harmonic)**

CO[C@]12S[C@H]1N[C@H](Br)N2C(C)=O, C6H9BrN2O2S

Harmonic vibrations (cm^-1): 55, 70, 77, 94, 121, 142, 171, 186, 203, 235, 332, 347, 384, 411, 432, 466, 555, 567, 617, 634, 677, 685, 804, 901, 959, 988, 1016, 1048, 1063, 1076, 1103, 1161, 1178, 1199, 1223, 1234, 1280, 1325, 1391, 1398, 1423, 1447, 1470, 1487, 1487, 1498, 1508, 1770, 3036, 3058, 3112, 3132, 3168, 3180, 3197, 3208, 3629
Zero-point energy: 410.4 kJ/mol
Entropy at 298.15 K (vibrations below 60 cm^-1 counted as 60): 480.4 J/(mol K)
Rotational constants (GHz): 0.853, 0.492, 0.432

CC(C)[C@H]1C[C@@H](C(C)(C)C)CO1, C11H22O

Harmonic vibrations (cm^-1): 2, 61, 80, 87, 158, 212, 225, 231, 239, 260, 265, 280, 306, 345, 354, 364, 381, 420, 468, 484, 518, 557, 656, 789, 852, 890, 904, 925, 934, 949, 950, 960, 974, 992, 1009, 1021, 1040, 1046, 1103, 1114, 1141, 1158, 1178, 1207, 1215, 1232, 1260, 1269, 1279, 1301, 1319, 1345, 1352, 1362, 1371, 1401, 1402, 1404, 1410, 1417, 1424, 1432, 1488, 1490, 1492, 1494, 1496, 1499, 1511, 1512, 1515, 1521, 1525, 1537, 2949, 3007, 3022, 3024, 3025, 3027, 3031, 3031, 3036, 3046, 3075, 3097, 3097, 3101, 3102, 3103, 3103, 3108, 3113, 3116, 3119, 3133
Zero-point energy: 824.4 kJ/mol
Entropy at 298.15 K (vibrations below 60 cm^-1 counted as 60): 486.5 J/(mol K)
Rotational constants (GHz): 1.898, 0.485, 0.433

NC(=O)[C@H](F)CS, C3H6FNOS

Harmonic vibrations (cm^-1): 70, 92, 173, 235, 278, 329, 341, 471, 512, 530, 620, 698, 740, 771, 915, 949, 1063, 1096, 1115, 1231, 1296, 1338, 1352, 1428, 1455, 1621, 1778, 2713, 3076, 3090, 3149, 3610, 3749
Zero-point energy: 250.5 kJ/mol
Entropy at 298.15 K (vibrations below 60 cm^-1 counted as 60): 369.9 J/(mol K)
Rotational constants (GHz): 2.910, 1.634, 1.414

CC(=O)CC(C)(O)O, C5H10O3

Harmonic vibrations (cm^-1): 46, 107, 168, 191, 245, 276, 324, 330, 382, 433, 486, 513, 537, 631, 654, 812, 830, 900, 964, 967, 1010, 1027, 1112, 1142, 1171, 1230, 1261, 1346, 1365, 1399, 1410, 1466, 1472, 1482, 1484, 1495, 1506, 1758, 3042, 3052, 3072, 3114, 3131, 3135, 3148, 3167, 3673, 3825
Zero-point energy: 396.5 kJ/mol
Entropy at 298.15 K (vibrations below 60 cm^-1 counted as 60): 387.7 J/(mol K)
Rotational constants (GHz): 3.549, 1.448, 1.304